# Bond strengths, calculated (isolated molecules, 298.15 K, from a machine-learned potential, ±2 kJ/mol)

## Clc1cccc(Cc2cnn[nH]2)c1

bond,radicals formed,bond dissociation enthalpy (kJ/mol)
C-Cl,[Cl] + [c]1cccc(Cc2cnn[nH]2)c1,404.6
C-C,Clc1c[c]ccc1 + [CH2]c1cnn[nH]1,382.0
C-C,[CH2]c1cccc(Cl)c1 + [c]1cnn[nH]1,418.8
C-H,Clc1[c]ccc(Cc2cnn[nH]2)c1 + [H],481.0
C-H,Clc1c[c]cc(Cc2cnn[nH]2)c1 + [H],473.3
C-H,Clc1cc[c]c(Cc2cnn[nH]2)c1 + [H],475.4
C-H,Clc1cccc([CH]c2cnn[nH]2)c1 + [H],345.3
C-H,Clc1cccc(Cc2[c]nn[nH]2)c1 + [H],500.7
N-H,Clc1cccc(CC2=CN=N[N]2)c1 + [H],437.7
C-H,Clc1[c]c(Cc2cnn[nH]2)ccc1 + [H],479.5

## COCC=C(C)OC

bond,radicals formed,bond dissociation enthalpy (kJ/mol)
C-O,[CH3] + COC(C)=CC[O],350.3
C-O,C[O] + [CH2]C=C(C)OC,294.5
C-C,[CH2]OC + [CH]=C(C)OC,406.7
C-C,CO[C]=CCOC + [CH3],425.2
C-O,C[C]=CCOC + C[O],415.5
C-O,COCC=C(C)[O] + [CH3],247.4
C-H,[CH2]OCC=C(C)OC + [H],402.7
C-H,CO[CH]C=C(C)OC + [H],352.5
C-H,COC[C]=C(C)OC + [H],458.2
C-H,[CH2]C(=CCOC)OC + [H],373.5
C-H,[CH2]OC(C)=CCOC + [H],411.3

## N#Cc1cccc(NCCl)c1

bond,radicals formed,bond dissociation enthalpy (kJ/mol)
C-C,[C]#N + ClCNc1c[c]ccc1,559.0
C-N,N#Cc1c[c]ccc1 + [NH]CCl,432.2
C-N,N#Cc1cccc([NH])c1 + [CH2]Cl,318.5
C-Cl,[CH2]Nc1cccc(C#N)c1 + [Cl],327.0
C-H,N#Cc1[c]ccc(NCCl)c1 + [H],483.5
C-H,N#Cc1c[c]cc(NCCl)c1 + [H],474.3
C-H,N#Cc1cc[c]c(NCCl)c1 + [H],473.7
N-H,N#Cc1cccc([N]CCl)c1 + [H],392.5
C-H,N#Cc1cccc(N[CH]Cl)c1 + [H],397.9
C-H,N#Cc1[c]c(NCCl)ccc1 + [H],480.0

## C=CC(NC=Cc1ccc(F)cc1)SC

bond,radicals formed,bond dissociation enthalpy (kJ/mol)
C-C,[CH]=C + CS[CH]NC=Cc1ccc(F)cc1,371.7
C-N,C=C[CH]SC + [NH]C=Cc1ccc(F)cc1,202.6
C-N,C=CC([NH])SC + [CH]=Cc1ccc(F)cc1,416.6
C-C,[CH]=CNC(C=C)SC + Fc1cc[c]cc1,498.2
C-F,C=CC(NC=Cc1cc[c]cc1)SC + [F],530.2
C-S,C=C[CH]NC=Cc1ccc(F)cc1 + C[S],215.0
C-S,C=CC([S])NC=Cc1ccc(F)cc1 + [CH3],311.0
C-H,[CH]=CC(NC=Cc1ccc(F)cc1)SC + [H],463.6
C-H,C=[C]C(NC=Cc1ccc(F)cc1)SC + [H],456.9
C-H,C=C[C](NC=Cc1ccc(F)cc1)SC + [H],326.5
N-H,C=CC([N]C=Cc1ccc(F)cc1)SC + [H],333.1
C-H,C=CC(N[C]=Cc1ccc(F)cc1)SC + [H],438.3
C-H,C=CC(NC=[C]c1ccc(F)cc1)SC + [H],442.2
C-H,C=CC(NC=Cc1[c]cc(F)cc1)SC + [H],460.1
C-H,C=CC(NC=Cc1c[c]c(F)cc1)SC + [H],480.7
C-H,[CH2]SC(C=C)NC=Cc1ccc(F)cc1 + [H],394.1

## CC(C=[N+]=[N-])CCN

bond,radicals formed,bond dissociation enthalpy (kJ/mol)
C-C,[CH3] + [N-]=[N+]=C[CH]CCN,264.1
C-C,C[CH]CCN + [CH]=[N+]=[N-],356.1
C-C,C[CH]C=[N+]=[N-] + [CH2]CN,264.2
C-C,[CH2]C(C)C=[N+]=[N-] + [CH2]N,348.2
C-N,[CH2]CC(C)C=[N+]=[N-] + [NH2],360.6
C-H,[CH2]C(C=[N+]=[N-])CCN + [H],427.5
C-H,C[C](C=[N+]=[N-])CCN + [H],303.3
C-H,CC([C]=[N+]=[N-])CCN + [H],400.9
C-H,CC([CH]CN)C=[N+]=[N-] + [H],417.7
C-H,CC(C=[N+]=[N-])C[CH]N + [H],384.4
N-H,CC(C=[N+]=[N-])CC[NH] + [H],416.3

## NCc1ccc2ccc(Br)cc2n1

bond,radicals formed,bond dissociation enthalpy (kJ/mol)
C-N,[NH2] + [CH2]c1ccc2ccc(Br)cc2n1,313.1
C-C,[CH2]N + Brc1ccc2cc[c]nc2c1,384.5
C-Br,NCc1ccc2cc[c]cc2n1 + [Br],343.1
N-H,[NH]Cc1ccc2ccc(Br)cc2n1 + [H],418.2
C-H,N[CH]c1ccc2ccc(Br)cc2n1 + [H],312.5
C-H,NCc1[c]cc2ccc(Br)cc2n1 + [H],472.8
C-H,NCc1c[c]c2ccc(Br)cc2n1 + [H],470.3
C-H,NCc1ccc2[c]cc(Br)cc2n1 + [H],472.6
C-H,NCc1ccc2c[c]c(Br)cc2n1 + [H],478.8
C-H,NCc1ccc2ccc(Br)[c]c2n1 + [H],485.4

## N#CN1CCC(N)CC1

bond,radicals formed,bond dissociation enthalpy (kJ/mol)
C-N,[C]#N + NC1CC[N]CC1,466.2
C-N,N#CN1CC[CH]CC1 + [NH2],362.4
C-H,N#CN1[CH]CC(N)CC1 + [H],395.6
C-H,N#CN1C[CH]C(N)CC1 + [H],424.9
C-H,N#CN1CC[C](N)CC1 + [H],381.3
N-H,N#CN1CCC([NH])CC1 + [H],423.0

## CS(=O)(=O)COc1cccc(-c2ccccc2)c1

bond,radicals formed,bond dissociation enthalpy (kJ/mol)
C-S,[CH3] + O=[S](=O)COc1cccc(-c2ccccc2)c1,300.4
C-S,C[S](=O)=O + [CH2]Oc1cccc(-c2ccccc2)c1,276.1
C-O,[CH2]S(C)(=O)=O + [O]c1cccc(-c2ccccc2)c1,276.1
C-O,CS(=O)(=O)C[O] + [c]1cccc(-c2ccccc2)c1,427.2
C-C,CS(=O)(=O)COc1c[c]ccc1 + [c]1ccccc1,494.5
C-H,[CH2]S(=O)(=O)COc1cccc(-c2ccccc2)c1 + [H],440.2
C-H,CS(=O)(=O)[CH]Oc1cccc(-c2ccccc2)c1 + [H],403.1
C-H,CS(=O)(=O)COc1[c]ccc(-c2ccccc2)c1 + [H],474.0
C-H,CS(=O)(=O)COc1c[c]cc(-c2ccccc2)c1 + [H],472.2
C-H,CS(=O)(=O)COc1cc[c]c(-c2ccccc2)c1 + [H],474.8
C-H,CS(=O)(=O)COc1cccc(-c2[c]cccc2)c1 + [H],470.8
C-H,CS(=O)(=O)COc1cccc(-c2c[c]ccc2)c1 + [H],471.4
C-H,CS(=O)(=O)COc1cccc(-c2cc[c]cc2)c1 + [H],469.9
C-H,CS(=O)(=O)COc1[c]c(-c2ccccc2)ccc1 + [H],468.2